## Enthalpies of homolysis (computed, gas phase, 298.15 K, ±0.02 eV)

### COC(=O)c1csc([N+](=O)[O-])n1

bond	radicals formed	enthalpy of homolysis (eV)
C-N	COC(=O)c1cs[c]n1 + O=[N+][O-]	2.812
C-O	[CH3] + [O]C(=O)c1csc([N+](=O)[O-])n1	3.902
C-H	[CH2]OC(=O)c1csc([N+](=O)[O-])n1 + [H]	4.318
C-O	C[O] + O=[C]c1csc([N+](=O)[O-])n1	4.407
C-C	CO[C]=O + O=[N+]([O-])c1n[c]cs1	4.674
C-H	COC(=O)c1[c]sc([N+](=O)[O-])n1 + [H]	5.207

### CC(C)c1ccc(C=Cc2nc([Si](C)(C)C)ns2)nc1N

bond	radicals formed	enthalpy of homolysis (eV)
C-C	[CH3] + C[CH]c1ccc(C=Cc2nc([Si](C)(C)C)ns2)nc1N	3.171
C-H	C[C](C)c1ccc(C=Cc2nc([Si](C)(C)C)ns2)nc1N + [H]	3.754
C-Si	CC(C)c1ccc(C=Cc2nc([Si](C)C)ns2)nc1N + [CH3]	3.985
N-H	CC(C)c1ccc(C=Cc2nc([Si](C)(C)C)ns2)nc1[NH] + [H]	4.094
C-C	C[CH]C + C[Si](C)(C)c1nsc(C=Cc2cc[c]c(N)n2)n1	4.392
C-H	[CH2][Si](C)(C)c1nsc(C=Cc2ccc(C(C)C)c(N)n2)n1 + [H]	4.405
C-H	[CH2]C(C)c1ccc(C=Cc2nc([Si](C)(C)C)ns2)nc1N + [H]	4.410
C-N	CC(C)c1[c]nc(C=Cc2nc([Si](C)(C)C)ns2)cc1 + [NH2]	4.499
C-Si	CC(C)c1ccc(C=Cc2n[c]ns2)nc1N + C[Si](C)C	4.568
C-H	CC(C)c1ccc([C]=Cc2nc([Si](C)(C)C)ns2)nc1N + [H]	4.684
C-H	CC(C)c1[c]cc(C=Cc2nc([Si](C)(C)C)ns2)nc1N + [H]	4.829
C-H	CC(C)c1ccc(C=[C]c2nc([Si](C)(C)C)ns2)nc1N + [H]	4.904
C-H	CC(C)c1c[c]c(C=Cc2nc([Si](C)(C)C)ns2)nc1N + [H]	4.950
C-C	CC(C)c1cc[c]nc1N + [CH]=Cc1nc([Si](C)(C)C)ns1	5.055
C-C	[CH]=Cc1ccc(C(C)C)c(N)n1 + C[Si](C)(C)c1n[c]sn1	5.231

### CC(C)(C)CC(O)C[N+](=O)[O-]

bond	radicals formed	enthalpy of homolysis (eV)
C-N	[CH2]C(O)CC(C)(C)C + O=[N+][O-]	2.756
C-C	[CH2]C(C)(C)C + O=[N+]([O-])C[CH]O	3.676
C-C	[CH3] + C[C](C)CC(O)C[N+](=O)[O-]	3.724
C-C	C[C](C)C + [CH2]C(O)C[N+](=O)[O-]	3.740
C-C	CC(C)(C)C[CH]O + [CH2][N+](=O)[O-]	3.790
C-H	CC(C)(C)C[C](O)C[N+](=O)[O-] + [H]	3.968
C-O	CC(C)(C)C[CH]C[N+](=O)[O-] + [OH]	4.091
C-H	CC(C)(C)CC(O)[CH][N+](=O)[O-] + [H]	4.271
C-H	CC(C)(C)[CH]C(O)C[N+](=O)[O-] + [H]	4.319
C-H	[CH2]C(C)(C)CC(O)C[N+](=O)[O-] + [H]	4.421
O-H	CC(C)(C)CC([O])C[N+](=O)[O-] + [H]	4.674

### CC(=O)Nc1ccc(S)nn1

bond	radicals formed	enthalpy of homolysis (eV)
S-H	CC(=O)Nc1ccc([S])nn1 + [H]	3.687
C-N	C[C]=O + [NH]c1ccc(S)nn1	3.751
C-S	CC(=O)Nc1cc[c]nn1 + [SH]	3.753
C-C	[CH3] + O=[C]Nc1ccc(S)nn1	3.879
C-H	[CH2]C(=O)Nc1ccc(S)nn1 + [H]	4.248
N-H	CC(=O)[N]c1ccc(S)nn1 + [H]	4.514
C-N	CC([NH])=O + Sc1cc[c]nn1	4.861
C-H	CC(=O)Nc1c[c]c(S)nn1 + [H]	4.864
C-H	CC(=O)Nc1[c]cc(S)nn1 + [H]	4.901